Calculated heats of reaction (isolated molecules, 298.15 K, from a machine-learned potential, ±3 kJ/mol):

| reaction | type | heat of reaction (kJ/mol) |
| --- | --- | --- |
| CC(=O)OCOC(=O)NCBr + ClCl = CC(=O)OC(Cl)OC(=O)NCBr + Cl | chlorination of a saturated carbon | -115 |
| CC(=O)OCOC(=O)NCBr + O = CC(=O)O + O=C(NCBr)OCO | hydrolysis of the C(=O)-O bond | -7 |
| CC(=O)OCOC(=O)NCBr + O = CC(=O)OCOC(=O)O + NCBr | hydrolysis of the C(=O)-N bond | 22 |
| CC(=O)OCOC(=O)NCBr + O = CC(=O)OCO + O=C(O)NCBr | hydrolysis of the C(=O)-O bond | -6 |
| CC(=O)OCOC(=O)NCC#N + O = CC(=O)OCOC(=O)NCC(N)=O | addition of water to the C≡N bond | -98 |
| CC(=O)OCOC(=O)NCC#N + O = CC(=O)OCO + N#CCNC(=O)O | hydrolysis of the C(=O)-O bond | -6 |
| CC(=O)OCOC(=O)NCC#N + O = CC(=O)OCOC(=O)O + N#CCN | hydrolysis of the C(=O)-N bond | 26 |
| CC(=O)OCOC(=O)NCC#N + ClCl = CC(=O)OC(Cl)OC(=O)NCC#N + Cl | chlorination of a saturated carbon | -113 |
| CC(=O)OCOC(=O)NCC(C)(C)C + ClCl = CC(C)(C)CNC(=O)OCOC(=O)CCl + Cl | chlorination of a saturated carbon | -93 |
| CC(=O)OCOC(=O)NCC(C)(C)C + C = CC + CC(=O)OCOC(=O)NCC(C)C | exchange of groups with methane | 23 |
| CC(=O)OCOC(=O)NCC(C)(C)C + O = CC(=O)OCOC(=O)O + CC(C)(C)CN | hydrolysis of the C(=O)-N bond | 47 |
| CC(=O)OCOC(=O)NCC(C)(C)C + C = CC(C)C + CCNC(=O)OCOC(C)=O | exchange of groups with methane | 27 |